Geometry (computed, gas phase, Å, at the energy minimum)

17
C5H9NO2
H 0.50 -1.01 1.85
O -2.50 -0.90 -1.94
H 0.85 1.99 -0.04
C -1.30 -0.80 -2.13
H 2.39 1.03 1.56
C -0.34 -0.65 -1.01
H -1.83 -1.15 0.24
H 0.68 -0.94 -1.21
H 0.03 1.75 1.50
H -1.52 1.03 -0.29
H 2.07 -0.18 0.33
C -0.63 0.46 -0.05
C 0.47 1.23 0.65
H -0.88 -0.82 -3.14
O 1.24 -0.49 2.20
C 1.62 0.38 1.15
N -0.85 -0.93 0.34
SMILES: O=C[C@@H]1N[C@H]1CCO

19
C8H10S
H 2.22 -1.14 -2.40
C 0.19 1.50 0.76
C 2.69 -0.25 -1.99
C 1.08 0.90 -0.20
H 0.26 -0.24 2.11
H -1.96 1.70 1.15
C -0.18 0.74 2.01
C -1.67 -0.18 0.10
S -2.20 -2.84 -0.45
H 2.90 0.43 -2.81
H -1.35 -1.73 1.48
C -1.21 0.94 0.95
C -1.69 -1.46 0.49
H -0.27 1.30 2.93
C 1.80 0.38 -1.01
H 3.63 -0.54 -1.53
H 0.28 2.58 0.86
H -2.52 -2.16 -1.56
H -2.02 0.08 -0.90
SMILES: CC#C[C@@H]1C[C@@H]1/C=C/S